Calculated reaction enthalpies from bond strengths (gas phase, 298.15 K, bond dissociation enthalpies in kcal/mol, machine-learned potential, ±0.5 kcal/mol)

O=Cc1cc2cccc(Cl)c2[nH]1 + ClCl → Clc1cc2cccc(Cl)c2[nH]1 + O=CCl; broken C-C in O=Cc1cc2cccc(Cl)c2[nH]1 108.3, Cl-Cl in ClCl 57.8; formed C-Cl in Clc1cc2cccc(Cl)c2[nH]1 101.5, C-Cl in O=CCl 82.9; ΔH 166.1 - 184.4 = -18.3 kcal/mol

CCC(=O)CF + Br → CCBr + O=CCF; broken C-C in CCC(=O)CF 85.6, Br-H in Br 87.2; formed C-Br in CCBr 70.9, C-H in O=CCF 90.0; ΔH 172.8 - 160.9 = 11.9 kcal/mol

CC(C)Cc1cccs1 + ClCl → Cl + CC(CCl)Cc1cccs1; broken H-C in CC(C)Cc1cccs1 101.9, Cl-Cl in ClCl 57.8; formed H-Cl in Cl 103.0, C-Cl in CC(CCl)Cc1cccs1 86.2; ΔH 159.7 - 189.2 = -29.5 kcal/mol

C#CCS(=O)(=O)O + BrBr → O=S(=O)(O)CBr + C#CBr; broken C-C in C#CCS(=O)(=O)O 125.1, Br-Br in BrBr 46.0; formed C-Br in O=S(=O)(O)CBr 68.4, C-Br in C#CBr 95.3; ΔH 171.1 - 163.7 = 7.4 kcal/mol